Computed bond dissociation enthalpy by substituent (isolated molecules, 298.15 K, machine-learned potential, ±0.5 kcal/mol)

substituent: molecule; product; bond dissociation enthalpy (kcal/mol)
- vinyl: C=CCNS(=O)(=O)CN; [CH2]C=C + [NH]S(=O)(=O)CN; 73.5
- cyano: N#CCNS(=O)(=O)CN; [CH2]C#N + [NH]S(=O)(=O)CN; 77.5
- acetyl: CC(=O)CNS(=O)(=O)CN; [CH2]C(C)=O + [NH]S(=O)(=O)CN; 84.5
- H: CNS(=O)(=O)CN; [CH3] + [NH]S(=O)(=O)CN; 86.8
- tert-butyl: CC(C)(C)CNS(=O)(=O)CN; [CH2]C(C)(C)C + [NH]S(=O)(=O)CN; 89.8
- nitro: NCS(=O)(=O)NC[N+](=O)[O-]; [NH]S(=O)(=O)CN + [CH2][N+](=O)[O-]; 90.0
- hydroxymethyl: NCS(=O)(=O)NCCO; [NH]S(=O)(=O)CN + [CH2]CO; 90.4
- benzyl: NCS(=O)(=O)NCCc1ccccc1; [NH]S(=O)(=O)CN + [CH2]Cc1ccccc1; 91.1

- dimethylamino: CN(C)CC(=O)N(C)CCl; CN(C)C[C]=O + C[N]CCl; 91.9
- nitro: CN(CCl)C(=O)C[N+](=O)[O-]; C[N]CCl + O=[C]C[N+](=O)[O-]; 92.6
- aminomethyl: CN(CCl)C(=O)CCN; C[N]CCl + NCC[C]=O; 93.1
- cyano: CN(CCl)C(=O)CC#N; C[N]CCl + N#CC[C]=O; 93.2
- ethynyl: C#CCC(=O)N(C)CCl; C#CC[C]=O + C[N]CCl; 93.3
- methoxycarbonyl: COC(=O)CC(=O)N(C)CCl; COC(=O)C[C]=O + C[N]CCl; 93.3
- carboxy: CN(CCl)C(=O)CC(=O)O; C[N]CCl + O=[C]CC(=O)O; 94.1
- hydroxy: CN(CCl)C(=O)CO; C[N]CCl + O=[C]CO; 94.6

- trimethylsilyl: CC(=O)CCCC[Si](C)(C)C; CC(=O)CC[CH]C[Si](C)(C)C + [H]; 95.5
- methoxymethyl: COCCCCCC(C)=O; COCC[CH]CCC(C)=O + [H]; 97.4
- mercapto: CC(=O)CCCCS; CC(=O)CC[CH]CS + [H]; 97.6
- acetamido: CC(=O)CCCCNC(C)=O; CC(=O)CC[CH]CNC(C)=O + [H]; 98.0
- tert-butyl: CC(=O)CCCCC(C)(C)C; CC(=O)CC[CH]CC(C)(C)C + [H]; 98.1
- nitro: CC(=O)CCCC[N+](=O)[O-]; CC(=O)CC[CH]C[N+](=O)[O-] + [H]; 99.5
- cyano: CC(=O)CCCCC#N; CC(=O)CC[CH]CC#N + [H]; 99.5
- propargyl: C#CCCCCCC(C)=O; C#CCC[CH]CCC(C)=O + [H]; 99.6